Bonds broken and formed, computed (gas phase, 298.15 K, bond dissociation enthalpies in kcal/mol, ±0.5 kcal/mol)

N#Cc1ccc(C2OC2S)cc1 + C (methane) → CS (methanethiol) + N#Cc1ccc(C2CO2)cc1 ((4-cyanophenyl)oxirane): ΔH 5.6 kcal/mol
  broken: S-C in N#Cc1ccc(C2OC2S)cc1 79.2, C-H in C (methane) 104.7
  formed: S-C in CS (methanethiol) 74.4, C-H in N#Cc1ccc(C2CO2)cc1 ((4-cyanophenyl)oxirane) 103.9

NC(=O)C1OC1F + O (water) → NO (hydroxylamine) + O=CC1OC1F: ΔH 66.7 kcal/mol
  broken: N-C in NC(=O)C1OC1F 103.1, O-H in O (water) 118.6
  formed: N-O in NO (hydroxylamine) 63.6, C-H in O=CC1OC1F 91.4

NC1OC1c1cccs1 + Cl (hydrogen chloride) → ClC1OC1c1cccs1 + N (ammonia): ΔH 4.6 kcal/mol
  broken: C-N in NC1OC1c1cccs1 97.9, Cl-H in Cl (hydrogen chloride) 103.0
  formed: C-Cl in ClC1OC1c1cccs1 89.1, N-H in N (ammonia) 107.2